Calculated geometry (gas phase, Å, at the energy minimum)

23
C7H12ClNO2
O -2.7496 0.2630 0.4364
H 0.2237 2.7759 0.6108
H -1.5968 2.1229 -0.8395
C -2.0403 -0.4725 -0.2156
C 1.4952 -0.2149 0.9408
H -1.4523 0.0190 -2.1911
C -1.0193 0.0888 -1.1901
H 3.6352 -0.0420 0.5766
H -0.5443 1.3068 1.2346
O 0.5530 -0.8654 1.3676
H -3.0239 -2.2577 0.4067
C -0.6862 1.5322 -0.8769
N 1.3479 1.0458 0.4629
Cl 0.2959 2.2217 -2.2188
H -0.1226 -0.5302 -1.1906
H 2.1372 1.4992 0.0412
H 2.9168 -1.6297 0.2463
H 3.1523 -1.1115 1.9089
H -1.2434 -2.3185 0.4044
C -2.1265 -1.9674 -0.1306
C 0.0676 1.7142 0.4321
H -2.1167 -2.4120 -1.1259
C 2.8970 -0.7677 0.9098
SMILES: CC(=O)C[C@H](Cl)CNC(C)=O

18
C7H7NO3
O -0.1601 0.3028 -2.3040
O -0.6501 -1.6757 -1.3362
H 0.3147 -0.1538 3.2111
H -0.3873 -1.7364 1.1126
C 0.5941 1.3878 1.6094
C -0.9529 -2.1911 -2.6416
C -0.2656 -0.4018 -1.3383
H 0.5450 2.0297 -0.5332
H -1.7619 -1.6211 -3.0886
C 0.4191 1.3068 0.2526
C 0.2766 0.1047 2.1681
O 1.1796 2.6339 3.5266
C -0.0792 -0.7088 1.1397
H -0.0744 -2.1352 -3.2774
H -1.2484 -3.2204 -2.4798
C 1.0271 2.5820 2.3249
N 0.0083 0.0288 -0.0394
H 1.2155 3.4676 1.6935
SMILES: COC(=O)n1ccc(C=O)c1

21
C8H10N2O
C 0.3337 1.6201 0.8246
C -2.4273 -1.3078 -1.7611
C 0.7359 -0.6889 0.9717
C -0.6686 0.1640 -0.5971
C -1.5746 -0.0606 -1.7372
O 3.3003 0.5237 2.2295
H 0.4715 2.6473 1.1456
H -0.3975 -1.7771 -2.4692
C -1.2727 -1.1886 -2.6960
H -1.4693 -1.0066 -3.7409
H -1.9981 0.8450 -2.1415
C 0.9961 0.5871 1.4683
H 3.5154 1.0355 1.4467
H 1.7378 0.1589 3.4295
H -2.3124 -1.9750 -0.9208
H 1.2133 -1.5568 1.4128
H -3.4256 -1.2062 -2.1570
N -0.0853 -0.9130 -0.0459
C 1.9586 0.8198 2.5933
H 1.8653 1.8503 2.9478
N -0.4964 1.4291 -0.2030
SMILES: OCc1cnc(C2CC2)nc1